## Bonds broken and formed (calculated, gas phase, 298.15 K, bond dissociation enthalpies in kJ/mol, from a machine-learned potential, ±2 kJ/mol)

CCc1ccc2ccc(C)cc2n1 + hydrogen chloride (Cl) -> Cc1ccc2ccc(Cl)nc2c1 + ethane (CC)
Broken: C-C in CCc1ccc2ccc(C)cc2n1 409.4, Cl-H in hydrogen chloride (Cl) 431.1
Formed: C-Cl in Cc1ccc2ccc(Cl)nc2c1 386.8, C-H in ethane (CC) 422.8
ΔH = 840.5 - 809.6 = 30.9 kJ/mol

CCc1ccc2ccc(C)nc2c1 + hydrogen chloride (Cl) -> Cc1ccc2ccc(Cl)cc2n1 + ethane (CC)
Broken: C-C in CCc1ccc2ccc(C)nc2c1 428.9, Cl-H in hydrogen chloride (Cl) 431.1
Formed: C-Cl in Cc1ccc2ccc(Cl)cc2n1 405.1, C-H in ethane (CC) 422.8
ΔH = 860.0 - 827.9 = 32.1 kJ/mol

CCc1ccc2ccc(C3CC3)cc2n1 + chlorine (ClCl) -> hydrogen chloride (Cl) + ClCCc1ccc2ccc(C3CC3)cc2n1
Broken: H-C in CCc1ccc2ccc(C3CC3)cc2n1 426.2, Cl-Cl in chlorine (ClCl) 242.0
Formed: H-Cl in hydrogen chloride (Cl) 431.1, C-Cl in ClCCc1ccc2ccc(C3CC3)cc2n1 358.3
ΔH = 668.2 - 789.4 = -121.2 kJ/mol